Isomers, computed (isolated molecules, 298.15 K, ±1 kJ/mol)

C4H8N2Si:

| isomer | ΔH relative to the lowest isomer listed (kJ/mol) |
| --- | --- |
| C/N=C(/[SiH3])CC#N | 12.2 |
| C/N=C(\[SiH3])CC#N | 0.0 |

C11H16BrFN2O2:

| isomer | ΔH relative to the lowest isomer listed (kJ/mol) |
| --- | --- |
| C=C[C@]1(Br)[C@H](C)C[C@@H](F)CN1C(=O)NC(C)=O | 6.2 |
| C=C[C@]1(Br)[C@H](C)C[C@H](F)CN1C(=O)NC(C)=O | 6.0 |
| C=C[C@]1(Br)[C@@H](C)C[C@@H](F)CN1C(=O)NC(C)=O | 3.1 |
| C=C[C@]1(Br)[C@@H](C)C[C@H](F)CN1C(=O)NC(C)=O | 0.0 |

C12H23N3O:

| isomer | ΔH relative to the lowest isomer listed (kJ/mol) |
| --- | --- |
| C1C[C@H]2OCC[C@@H]3CNCC[C@]32CNCN1 | 36.7 |
| C1C[C@H]2OCC[C@H]3CNCC[C@@]32CNCN1 | 25.4 |
| C1C[C@H]2OCC[C@@H]3CNCC[C@@]32CNCN1 | 10.5 |
| C1C[C@H]2OCC[C@H]3CNCC[C@]32CNCN1 | 0.0 |

C6H9NO3:

| isomer | ΔH relative to the lowest isomer listed (kJ/mol) |
| --- | --- |
| O=C(O)CC/N=C\[C@H]1CO1 | 14.7 |
| O=C(O)CC/N=C/[C@H]1CO1 | 0.0 |